Calculated isomers (isolated molecules, 298.15 K):

C11H11Cl (±0.5 kcal/mol):

isomer	enthalpy above the lowest of these (kcal/mol)
C#C[C@H](Cl)CCc1ccccc1	18.6
ClCC#CCCc1ccccc1	18.0
C#CCCCc1ccc(Cl)cc1	16.3
C#CCC[C@H](Cl)c1ccccc1	15.9
C#CC[C@H](Cl)Cc1ccccc1	15.3
CC#CCc1cccc(CCl)c1	14.6
CC#CCCc1ccc(Cl)cc1	13.4
C=CCc1cccc(/C=C/Cl)c1	4.1
C=CC/C=C/c1ccc(Cl)cc1	3.7
C=CC/C=C/c1cccc(Cl)c1	3.6
C=Cc1cccc(/C=C/CCl)c1	0.9
C=C(C)c1cccc(/C=C/Cl)c1	0.0

C15H29NO4 (±0.3 kcal/mol):

isomer	enthalpy above the lowest of these (kcal/mol)
CC(C)(C)[C@]1(CO[C@H]2CC[C@H](NO)C2)CCCCOO1	2.1
CC(C)(C)[C@]1(CO[C@@H]2CC[C@@H](NO)C2)CCCCOO1	1.7
CC(C)(C)[C@]1(CO[C@H]2CC[C@@H](NO)C2)CCCCOO1	0.7
CC(C)(C)[C@]1(CO[C@@H]2CC[C@H](NO)C2)CCCCOO1	0.0

C15H21N3O (±0.3 kcal/mol):

isomer	enthalpy above the lowest of these (kcal/mol)
c1cc2c(nn1)[C@H](O[C@@]13CCCC[C@@H]1CCC3)CN2	0.5
c1cc2c(nn1)[C@H](O[C@]13CCCC[C@H]1CCC3)CN2	0.5
c1cc2c(nn1)[C@H](O[C@]13CCCC[C@@H]1CCC3)CN2	0.5
c1cc2c(nn1)[C@H](O[C@@]13CCCC[C@H]1CCC3)CN2	0.0

C15H18N6O3 (±0.3 kcal/mol):

isomer	enthalpy above the lowest of these (kcal/mol)
CNc1cc2nc(C(N)=O)nnc2cc1NO/C=C\[C@H]1CCCO1	1.4
CNc1cc2nc(C(N)=O)nnc2cc1NO/C=C/[C@H]1CCCO1	0.0

C11H16F4N4O3 (±0.3 kcal/mol):

isomer	enthalpy above the lowest of these (kcal/mol)
NC(=O)[C@H]1CN[C@H](F)C[C@]2(C(F)(F)F)CNC[C@@H]([N+](=O)[O-])[C@@H]12	9.2
NC(=O)[C@H]1CN[C@@H](F)C[C@]2(C(F)(F)F)CNC[C@H]([N+](=O)[O-])[C@H]12	6.7
NC(=O)[C@H]1CN[C@H](F)C[C@@]2(C(F)(F)F)CNC[C@@H]([N+](=O)[O-])[C@H]12	2.7
NC(=O)[C@H]1CN[C@H](F)C[C@]2(C(F)(F)F)CNC[C@H]([N+](=O)[O-])[C@@H]12	0.0

C12H23N3 (±0.2 kcal/mol):

isomer	enthalpy above the lowest of these (kcal/mol)
C1CN[C@H](NC[C@H]2NC[C@@H]3CCC[C@H]32)C1	11.2
C1CN[C@H](NC[C@H]2NC[C@H]3CCC[C@@H]32)C1	9.9
C1CN[C@H](NC[C@H]2NC[C@H]3CCC[C@H]32)C1	2.1
C1CN[C@H](NC[C@H]2NC[C@@H]3CCC[C@@H]32)C1	0.0

C22H29N (±0.3 kcal/mol):

isomer	enthalpy above the lowest of these (kcal/mol)
C#Cc1ccc([C@H](C)[C@]23CCCCC[C@H]2NCC[C@H]3C=C)cc1	2.5
C#Cc1ccc([C@H](C)[C@]23CCCCC[C@H]2NCC[C@@H]3C=C)cc1	2.2
C#Cc1ccc([C@H](C)[C@@]23CCCCC[C@H]2NCC[C@H]3C=C)cc1	1.3
C#Cc1ccc([C@H](C)[C@]23CCCCC[C@@H]2NCC[C@H]3C=C)cc1	0.0

C9H12F2O (±0.2 kcal/mol):

isomer	enthalpy above the lowest of these (kcal/mol)
C=C(CO/C=C/C1CC1)C(F)F	0.4
C=C(CO/C=C\C1CC1)C(F)F	0.0